# Weakest bonds, computed (gas phase, 298.15 K, from a machine-learned potential, ±1.9 kJ/mol)

molecule	weakest bond	bond dissociation enthalpy (kJ/mol)
CSCO[N+](=O)[O-]	N-O	162
CC(CCl)O[N+](=O)[O-]	N-O	172